Reaction thermochemistry, calculated (isolated molecules, 298.15 K, from a machine-learned potential, ±0.8 kcal/mol):

reaction                                                                                                              ΔH (kcal/mol)  Gibbs energy of reaction (kcal/mol)  log10 K
C=Cc1nc2ccc(OC(C)=O)cc2[nH]1 + methane (C) ⇌ C=Cc1nc2ccc(OC=O)cc2[nH]1 + ethane (CC)                                  10.1           9.9                                  -7.2
C=Cc1nc2ccc(OC(C)=O)cc2[nH]1 + nitric acid (O[N+](=O)[O-]) ⇌ C=Cc1nc2c([N+](=O)[O-])cc(OC(C)=O)cc2[nH]1 + water (O)   -25.2          -23.8                                17.5
C=Cc1nc2ccc(OC(C)=O)cc2[nH]1 + water (O) ⇌ C=Cc1nc2ccc(O)cc2[nH]1 + acetic acid (CC(=O)O)                             -1.8           -3.1                                 2.3
C=Cc1nc2ccc(OC(C)=O)cc2[nH]1 + hydrogen bromide (Br) ⇌ CC(=O)Oc1ccc2nc(C(C)Br)[nH]c2c1                                -16.3          -5.2                                 3.8
C=Cc1nc2ccc(OC)cc2[nH]1 + methane (C) ⇌ ethylene (C=C) + COc1ccc2nc(C)[nH]c2c1                                        6.7            5.5                                  -4.0
C=Cc1nc2ccc(OC)cc2[nH]1 + hydrogen ([H][H]) ⇌ CCc1nc2ccc(OC)cc2[nH]1                                                  -28.1          -19.6                                14.3
C=Cc1nc2ccc(OC)cc2[nH]1 + hydrogen chloride (Cl) ⇌ COc1ccc2nc(CCCl)[nH]c2c1                                           -13.4          -2.5                                 1.8
C=Cc1nc2ccc(OC)cc2[nH]1 + hydrogen bromide (Br) ⇌ COc1ccc2nc(CCBr)[nH]c2c1                                            -15.3          -4.2                                 3.1
C=Cc1nc2ccc(S)cc2[nH]1 + hydrogen bromide (Br) ⇌ Sc1ccc2nc(CCBr)[nH]c2c1                                              -15.4          -4.3                                 3.1
C=Cc1nc2ccc(S)cc2[nH]1 + nitric acid (O[N+](=O)[O-]) ⇌ C=Cc1nc2cc([N+](=O)[O-])c(S)cc2[nH]1 + water (O)               -27.3          -25.1                                18.4
C=Cc1nc2ccc(S)cc2[nH]1 + hydrogen ([H][H]) ⇌ CCc1nc2ccc(S)cc2[nH]1                                                    -28.2          -19.8                                14.5
C=Cc1nc2ccc(S)cc2[nH]1 + nitric acid (O[N+](=O)[O-]) ⇌ C=Cc1nc2ccc(S)c([N+](=O)[O-])c2[nH]1 + water (O)               -30.5          -27.8                                20.4
C=Cc1nc2ccc([N+](=O)[O-])cc2[nH]1 + hydrogen bromide (Br) ⇌ CC(Br)c1nc2ccc([N+](=O)[O-])cc2[nH]1                      -16.1          -5.0                                 3.7
C=Cc1nc2ccc([N+](=O)[O-])cc2[nH]1 + water (O) ⇌ O=[N+]([O-])c1ccc2nc(CCO)[nH]c2c1                                     -10.1          1.4                                  -1.0
C=Cc1nc2ccc([N+](=O)[O-])cc2[nH]1 + chlorine (ClCl) ⇌ C=Cc1nc2cc(Cl)c([N+](=O)[O-])cc2[nH]1 + hydrogen chloride (Cl)  -21.1          -20.6                                15.1
C=Cc1nc2ccc([N+](=O)[O-])cc2[nH]1 + hydrogen chloride (Cl) ⇌ O=[N+]([O-])c1ccc2nc(CCCl)[nH]c2c1                       -13.7          -2.7                                 2.0